Computed reaction thermochemistry (isolated molecules, 298.15 K, ±3 kJ/mol):

reaction: ΔH (kJ/mol)
NC(=O)c1ccc(Br)cc1 + O (water) = N (ammonia) + O=C(O)c1ccc(Br)cc1: -0.8
NC(=O)c1ccc(Br)cc1 + Cl (hydrogen chloride) = NC(=O)c1ccc(Cl)cc1 + Br (hydrogen bromide): 4.2
CC(C)(C)CC(=O)c1cccc(C(=O)O)c1 + CN (methylamine) = CNC(=O)c1cccc(C(=O)CC(C)(C)C)c1 + O (water): -25.3
CC(C)(C)CC(=O)c1cccc(C(=O)O)c1 + CO (methanol) = COC(=O)c1cccc(C(=O)CC(C)(C)C)c1 + O (water): -21.3
C1Cc2[nH]nnc21 + ClCl (chlorine) = ClC1Cc2nn[nH]c21 + Cl (hydrogen chloride): -117.6
C1Cc2[nH]nnc21 + ClCl (chlorine) = ClC1Cc2[nH]nnc21 + Cl (hydrogen chloride): -118.7
C#Cc1cc(C=C)ccn1 + Br (hydrogen bromide) = C#Cc1cc(CCBr)ccn1: -62.2
C#Cc1cc(C=C)ccn1 + [H][H] (hydrogen) = C=Cc1ccnc(C=C)c1: -184.5
C1NC2SCCC2CO1 + OO (hydrogen peroxide) = O=S1CCC2COCNC21 + O (water): -212.2
C1NC2SCCC2CO1 + ClCl (chlorine) = ClC12NCOCC1CCS2 + Cl (hydrogen chloride): -132.4
CSc1nc2ccc(Cc3ccccc3)cc2[nH]1 + ClCl (chlorine) = CSc1nc2ccc(C(Cl)c3ccccc3)cc2[nH]1 + Cl (hydrogen chloride): -119.4
CSc1nc2ccc(Cc3ccccc3)cc2[nH]1 + OO (hydrogen peroxide) = CS(=O)c1nc2ccc(Cc3ccccc3)cc2[nH]1 + O (water): -203.9
NC=CC=CN + C=CC=C (1,3-butadiene) = NC=CC1CC=CCC1N: -138.5
NC=CC=CN + C=C (ethylene) = NC1C=CC(N)CC1: -124.6
C=C(C=CCc1ccccc1)C1CCC1 + C=C (ethylene) = C1=C(C2CCC2)CCCC1Cc1ccccc1: -170.0
C=C(C=CCc1ccccc1)C1CCC1 + Cl (hydrogen chloride) = ClCC(C=CCc1ccccc1)C1CCC1: -43.5
FC=NCCc1ccccc1 + C (methane) = CCc1ccccc1 (ethylbenzene) + CN=CF: 22.4
FC=NCCc1ccccc1 + ClCl (chlorine) = FC=NCC(Cl)c1ccccc1 + Cl (hydrogen chloride): -122.0
CN(C)C=CCC(=O)O + Cl (hydrogen chloride) = CN(C)C(Cl)CCC(=O)O: -72.8
CN(C)C=CCC(=O)O + CO (methanol) = COC(=O)CC=CN(C)C + O (water): -19.7
COC1CCNC1NN + ClCl (chlorine) = COC1(Cl)CCNC1NN + Cl (hydrogen chloride): -140.9
COC1CCNC1NN + ClCl (chlorine) = COC1CC(Cl)NC1NN + Cl (hydrogen chloride): -143.9
CC(=O)c1cc2ccc(C(C)(C)C)cc2o1 + ClCl (chlorine) = CC(=O)c1cc2c(Cl)cc(C(C)(C)C)cc2o1 + Cl (hydrogen chloride): -123.2
CC(=O)c1cc2ccc(C(C)(C)C)cc2o1 + O[N+](=O)[O-] (nitric acid) = CC(=O)c1cc2cc([N+](=O)[O-])c(C(C)(C)C)cc2o1 + O (water): -93.7